## Calculated tautomeric equilibria (gas phase, 298.15 K, ±1.5 to 3 kJ/mol)

| tautomer A | tautomer B | ΔH (A to B) (kJ/mol) | ΔG (A to B) (kJ/mol) | B at equilibrium (%) |
| --- | --- | --- | --- | --- |
| C=CCC(N)C=CO | C=CCC(N)CC=O | -38 | -37 | >99 |
| O=[N+]([O-])N1CCC(Br)C=C1O | O=C1CC(Br)CCN1[N+](=O)[O-] | -46 | -46 | >99 |
| OCCc1cc[nH]n1 | OCCc1ccn[nH]1 | 3 | 1 | 36 |
| COC(=O)c1cccc(C(=O)OC=C(O)OC)c1 | COC(=O)COC(=O)c1cccc(C(=O)OC)c1 | -115 | -113 | >99 |
| C=CC1=CC(=CO)N=N1 | C=Cc1cc(C=O)[nH]n1 | -96 | -98 | >99 |
| C=CC1=CC(C=O)N=N1 | C=Cc1cc(C=O)[nH]n1 | -131 | -129 | >99 |
| CC=C1C=C(C=O)N=N1 | C=Cc1cc(C=O)[nH]n1 | -94 | -93 | >99 |
| C=Cc1cc(C=O)n[nH]1 | C=Cc1cc(C=O)[nH]n1 | -3 | -2 | 73 |
| O=C1N=C(O)C(c2ccc(Cl)cc2)C1F | O=C1NC(=O)C(c2ccc(Cl)cc2)C1F | -67 | -67 | >99 |
| O=C1NC(O)=C(F)C1c1ccc(Cl)cc1 | O=C1NC(=O)C(c2ccc(Cl)cc2)C1F | -105 | -103 | >99 |
| Oc1[nH]c(O)c(-c2ccc(Cl)cc2)c1F | O=C1NC(=O)C(c2ccc(Cl)cc2)C1F | -138 | -132 | >99 |
| OC1=NC(O)=C(c2ccc(Cl)cc2)C1F | O=C1NC(=O)C(c2ccc(Cl)cc2)C1F | -114 | -114 | >99 |
| COC(=O)C1C=CC(=S)C=N1 | COC(=O)c1ccc(S)cn1 | -113 | -114 | >99 |
| COC(O)=C1C=CC(=S)C=N1 | COC(=O)c1ccc(S)cn1 | -100 | -103 | >99 |
| COC(=O)C1=NCC(=S)C=C1 | COC(=O)c1ccc(S)cn1 | -108 | -108 | >99 |
| C#CCOC(O)C(=N)N | C#CCOC(=O)C(N)N | -27 | -30 | >99 |
| C#CCOC(O)=C(N)N | C#CCOC(=O)C(N)N | -94 | -94 | >99 |